**Calculated bonds broken and formed (isolated molecules, 298.15 K, bond dissociation enthalpies in kJ/mol, machine-learned potential, ±2 kJ/mol)**

CCC(N)C(=O)NCBr + Cl (hydrogen chloride) -> CCC(N)(Cl)C(=O)NCBr + [H][H] (hydrogen): ΔH 56.7 kJ/mol
  broken: C-H in CCC(N)C(=O)NCBr 355.7, Cl-H in Cl (hydrogen chloride) 431.1
  formed: C-Cl in CCC(N)(Cl)C(=O)NCBr 294.7, H-H in [H][H] (hydrogen) 435.4

CCC(N)C(=O)NCC(=O)O + OO (hydrogen peroxide) -> CCC(N)C(=O)NCO + O=C(O)O: ΔH -282.0 kJ/mol
  broken: C-C in CCC(N)C(=O)NCC(=O)O 359.0, O-O in OO (hydrogen peroxide) 209.5
  formed: C-O in CCC(N)C(=O)NCO 385.3, C-O in O=C(O)O 465.2

CCC(N)C(=O)NCC(C)=O + C (methane) -> CN (methylamine) + CCCC(=O)NCC(C)=O: ΔH 32.7 kJ/mol
  broken: N-C in CCC(N)C(=O)NCC(C)=O 342.2, C-H in C (methane) 438.0
  formed: N-C in CN (methylamine) 352.4, C-H in CCCC(=O)NCC(C)=O 395.1

CCC(N)C(=O)NCC(F)(F)F + OO (hydrogen peroxide) -> CCC(N)C(=O)O + ONCC(F)(F)F: ΔH -92.0 kJ/mol
  broken: C-N in CCC(N)C(=O)NCC(F)(F)F 415.2, O-O in OO (hydrogen peroxide) 209.5
  formed: C-O in CCC(N)C(=O)O 454.1, N-O in ONCC(F)(F)F 262.6

CCC(N)C(=O)NCCN + OO (hydrogen peroxide) -> NCCNC(=O)C(N)CO + CO (methanol): ΔH -210.3 kJ/mol
  broken: C-C in CCC(N)C(=O)NCCN 376.8, O-O in OO (hydrogen peroxide) 209.5
  formed: C-O in NCCNC(=O)C(N)CO 412.5, C-O in CO (methanol) 384.1

CCC(N)C(=O)NCN(C)C + CCl (chloromethane) -> CC (ethane) + CN(C)CNC(=O)C(N)CCl: ΔH -9.0 kJ/mol
  broken: C-C in CCC(N)C(=O)NCN(C)C 376.9, C-Cl in CCl (chloromethane) 349.7
  formed: C-C in CC (ethane) 376.5, C-Cl in CN(C)CNC(=O)C(N)CCl 359.1

CCC(N)C(=O)NCS + N (ammonia) -> NN (hydrazine) + CCCC(=O)NCS: ΔH 125.7 kJ/mol
  broken: N-C in CCC(N)C(=O)NCS 344.7, N-H in N (ammonia) 448.6
  formed: N-N in NN (hydrazine) 273.5, C-H in CCCC(=O)NCS 394.1